# Bonds broken and formed (computed, isolated molecules, 298.15 K, bond dissociation enthalpies in kJ/mol, from a machine-learned potential, ±1.9 kJ/mol)

N#CC=CC=C=O + Br (hydrogen bromide) → N#CC=CBr + C=C=O (ketene); broken C-C in N#CC=CC=C=O 470, Br-H in Br (hydrogen bromide) 365; formed C-Br in N#CC=CBr 338, C-H in C=C=O (ketene) 443; ΔH 835 - 781 = 54 kJ/mol